Reaction enthalpies from bond strengths (computed, gas phase, 298.15 K, bond dissociation enthalpies in kJ/mol, from a machine-learned potential, ±1.9 kJ/mol)

O=CC(=O)CCl + F -> FCCl + O=CC=O: ΔH 69.8 kJ/mol
  broken: C-C in O=CC(=O)CCl 325.1, F-H in F 570.3
  formed: C-F in FCCl 459.0, C-H in O=CC=O 366.6

O=CC(=O)CF + CCl -> CC(=O)CF + O=CCl: ΔH -60.5 kJ/mol
  broken: C-C in O=CC(=O)CF 298.2, C-Cl in CCl 349.7
  formed: C-C in CC(=O)CF 361.3, C-Cl in O=CCl 347.1

O=CCB(O)O + CCl -> C + O=C(Cl)CB(O)O: ΔH -63.4 kJ/mol
  broken: H-C in O=CCB(O)O 377.6, C-Cl in CCl 349.7
  formed: H-C in C 438.0, C-Cl in O=C(Cl)CB(O)O 352.7

O=CCBr + N -> NBr + CC=O: ΔH 88.6 kJ/mol
  broken: Br-C in O=CCBr 256.4, N-H in N 448.6
  formed: Br-N in NBr 217.8, C-H in CC=O 398.6